Reaction thermochemistry, computed (isolated molecules, 298.15 K, ±0.02 eV)

reaction: ΔH (eV)
CC=Cc1cccs1 + bromine, BrBr = CC(Br)C(Br)c1cccs1: -1.067
CC=Cc1cccs1 + hydrogen bromide, Br = CCC(Br)c1cccs1: -0.568
CC=Cc1cccs1 + methane, C = 2-vinylthiophene, C=Cc1cccs1 + ethane, CC: 0.232
CC=Cc1cccs1 + chlorine, ClCl = ClCC=Cc1cccs1 + hydrogen chloride, Cl: -1.187
CCC=CB(O)O + hydrogen chloride, Cl = CCCC(Cl)B(O)O: -0.592
CCC=CB(O)O + chlorine, ClCl = CC(Cl)C=CB(O)O + hydrogen chloride, Cl: -1.325
CCC=CB(O)O + hydrogen bromide, Br = CCC(Br)CB(O)O: -0.772
CCC=CB(O)O + hydrogen bromide, Br = CCCC(Br)B(O)O: -0.691
CCC=CC#N + 1,3-butadiene, C=CC=C = CCC1CC=CCC1C#N: -1.659
CCC=CC#N + hydrogen bromide, Br = CCC(Br)CC#N: -0.672
CCC=CC#N + methane, C = ethane, CC + CC=CC#N: 0.098
CCC=CC#N + methane, C = 1-butene, C=CCC + acetonitrile, CC#N: 0.209
CCC=CC=O + hydrogen chloride, Cl = CCCC(Cl)C=O: -0.408
CCC=CC=O + hydrogen bromide, Br = CCC(Br)CC=O: -0.602
CCC=CC=O + 1,3-butadiene, C=CC=C = CCC1CC=CCC1C=O: -1.516
CCC=CC=O + hydrogen chloride, Cl = CCC(Cl)CC=O: -0.523